**Calculated enthalpies of isomers (isolated molecules, 298.15 K)**

**C5H11NO (±1.4 kJ/mol)**

isomer: enthalpy above the lowest of these (kJ/mol)
COC[C@@H]1N[C@H]1C: 224
C/C(O)=C/N(C)C: 145
CCCCC(N)=O: 0
NC/C=C\CCO: 149
NCOCC1CC1: 196

**C15H16N4O3S (±4 kJ/mol)**

C#CNc1ccc2nc(S(=O)(=O)[C@@H]3CCCO[C@H]3C)ncc2n1: 196
C=C[C@@H]1C[C@]1(C(N)=O)N(C#Cc1scnc1C)C(=O)C/C=N\O: 329
CC(=O)CSc1ccc(N(C)c2ccc([N+](=O)[O-])nc2)nc1C: 251
OCCc1cnc2scc(NO)c2c1C[C@@H](O)c1ccncn1: 120
COC(=O)[C@@H]1Cc2[nH]cc(C(=O)Nc3cccnn3)c2[C@@H]1SC: 0
CCOCc1coc([C@@H](CC(C)=O)c2nncc3ncsc23)n1: 109